Conformers (computed, isolated molecules, atoms numbered as in the SMILES, hydrogens last, machine-learned potential, ±0.1 kcal/mol)

**CC(C)[C@]1(S(N)(=O)=O)[C@H](F)CS[C@H]1Cl**

conformer: shape | ΔE (kcal/mol)
1: C1-C2-C4-S5 51°; C2-C4-S5-N6 162°; C4-S5-N6-H22 140° | 0.00
2: C1-C2-C4-S5 72°; C2-C4-S5-N6 156°; C4-S5-N6-H22 140° | 0.32
3: C1-C2-C4-S5 80°; C2-C4-S5-N6 -160°; C4-S5-N6-H22 -103° | 0.96
4: C1-C2-C4-S5 153°; C2-C4-S5-N6 -159°; C4-S5-N6-H22 131° | 2.56
5: C1-C2-C4-S5 83°; C2-C4-S5-N6 -44°; C4-S5-N6-H22 129° | 3.21

**CC(C)[C@]1(S(N)(=O)=O)[C@@H](F)CS[C@@H]1Cl**

1: C1-C2-C4-S5 -54°; C2-C4-S5-N6 -153°; C4-S5-N6-H22 -108° | 0.00
2: C1-C2-C4-S5 65°; C2-C4-S5-N6 -91°; C4-S5-N6-H22 138° | 1.67
3: C1-C2-C4-S5 -75°; C2-C4-S5-N6 -149°; C4-S5-N6-H22 124° | 1.75
4: C1-C2-C4-S5 -60°; C2-C4-S5-N6 95°; C4-S5-N6-H22 109° | 2.03
5: C1-C2-C4-S5 63°; C2-C4-S5-N6 36°; C4-S5-N6-H22 110° | 2.43

**CC(C)[C@@]1(S(N)(=O)=O)[C@@H](Cl)SC[C@H]1F**

1: C1-C2-C4-S5 72°; C2-C4-S5-N6 -152°; C4-S5-N6-H22 139° | 0.00
2: C1-C2-C4-S5 77°; C2-C4-S5-N6 -32°; C4-S5-N6-H22 108° | 3.28
3: C1-C2-C4-S5 177°; C2-C4-S5-N6 -79°; C4-S5-N6-H22 -131° | 3.95
4: C1-C2-C4-S5 84°; C2-C4-S5-N6 75°; C4-S5-N6-H22 -107° | 5.05
5: C1-C2-C4-S5 -168°; C2-C4-S5-N6 -49°; C4-S5-N6-H22 105° | 6.17

**C=C[C@]1(NC(=O)N(C)[C@]2(C)CN[C@@H](OC)C2)CCC[C@H](P(C)C)C1**

1: C1-C2-C3-N4 5°; C2-C3-N4-C5 66°; C3-N4-C5-O6 9°; N4-C5-N7-C8 -23°; C5-N7-C9-C10 76°; C2 on C3 equatorial; N4 on C3 axial; P21 on C20 equatorial | 0.00
2: C1-C2-C3-N4 -130°; C2-C3-N4-C5 73°; C3-N4-C5-O6 -8°; N4-C5-N7-C8 31°; C5-N7-C9-C10 -76°; C2 on C3 equatorial; N4 on C3 axial; P21 on C20 equatorial | 0.19
3: C1-C2-C3-N4 -121°; C2-C3-N4-C5 -56°; C3-N4-C5-O6 -18°; N4-C5-N7-C8 160°; C5-N7-C9-C10 68°; C2 on C3 equatorial; N4 on C3 axial; P21 on C20 equatorial | 2.10
4: C1-C2-C3-N4 128°; C2-C3-N4-C5 -61°; C3-N4-C5-O6 -13°; N4-C5-N7-C8 162°; C5-N7-C9-C10 65°; C2 on C3 equatorial; N4 on C3 axial; P21 on C20 equatorial | 2.76
5: C1-C2-C3-N4 124°; C2-C3-N4-C5 68°; C3-N4-C5-O6 -12°; N4-C5-N7-C8 23°; C5-N7-C9-C10 -76°; C2 on C3 equatorial; N4 on C3 axial; P21 on C20 equatorial | 3.02